Computed geometry (gas phase, Å, at the energy minimum)

28
C12H14O2
H 3.4697 -0.9994 -1.2157
C 2.7521 -0.4412 -0.6302
H -0.3837 -0.8041 -1.4311
C -0.3281 1.2681 -0.9414
H -1.7401 -1.6191 4.1820
C 2.0508 0.5567 -1.1707
H 1.3372 2.4085 -0.3490
C -1.0407 -0.0850 -0.9296
O -2.2544 0.0251 -1.6203
C -0.6401 -1.9429 2.3682
C 2.1971 0.9666 -2.6051
H 2.9353 0.3535 -3.1164
H 0.2744 -2.0485 0.4250
C 1.0614 1.3535 -0.3555
H 2.5001 2.0126 -2.6742
O -0.8901 2.2232 -1.4341
H 1.0389 0.9816 0.6689
H 2.6296 -0.7151 0.4087
C -2.3851 -0.3029 2.6115
C -1.5992 -1.3158 3.1544
C -0.4648 -1.5550 1.0430
H 1.2479 0.8819 -3.1385
H -0.0368 -2.7392 2.7810
C -1.2449 -0.5395 0.4991
H -3.1362 0.1825 3.2186
H -2.8281 0.8591 0.8585
C -2.2090 0.0840 1.2893
H -2.3133 0.9509 -1.8965
SMILES: C=C(C)CC(=O)[C@H](O)c1ccccc1

27
C11H13NO2
C -2.0008 0.5427 -0.9513
H 2.7977 -1.6498 0.2219
H -2.6851 2.0333 -2.3361
H -3.1250 2.0385 0.0146
H 0.6660 1.3154 -0.6554
H -1.1150 1.3333 -2.7446
N 1.7583 -1.0364 3.3705
C -2.1031 1.1151 -2.3332
C 2.2413 -1.1759 1.0176
H -2.5717 0.3996 -3.0108
C 0.1639 -0.6313 -1.3709
O 2.3324 0.3765 -1.4058
O 0.5475 -1.2434 -2.3442
H 3.0660 -2.4057 2.5720
H 0.4346 0.4256 3.9452
C 1.3719 -0.1258 0.7452
H 0.0333 1.2947 1.6564
H -2.4802 0.6845 1.0981
C 2.3960 -1.5897 2.3343
H 2.2110 -0.2363 -2.1459
H -1.7303 -1.5386 -1.4082
C -2.5600 1.1218 0.1123
C 1.1392 0.3274 -0.6786
C 0.7089 0.4645 1.8139
C 0.9349 -0.0230 3.0965
H -1.1921 -1.0617 0.2159
C -1.2397 -0.7554 -0.8296
SMILES: C=C(C)CC(=O)[C@H](O)c1ccncc1